## Interaction energies, computed (gas phase, molecules kept rigid in the shapes that they have in contact, zero with the same shapes far apart, ±0.4 kJ/mol)

### [SiH3]c1cccs1 and N-methylacetamide (CNC(C)=O), Si···O

| distance (Å) | energy (kJ/mol) |
| --- | --- |
| 2.78 | -12.7 |
| 2.98 | -21.4 |
| 3.18 | -23.4 |
| 3.38 | -22.1 |
| 3.58 | -19.6 |
| 3.88 | -15.2 |
| 4.18 | -11.4 |
| 4.68 | -6.8 |
| 5.18 | -4.1 |
| 6.18 | -1.6 |
| 7.18 | -0.7 |
| 9.18 | -0.2 |

### NC1=C[C@@H]1CCl and furan (c1ccoc1), Cl···C

| distance (Å) | energy (kJ/mol) |
| --- | --- |
| 3.31 | -16.0 |
| 3.51 | -20.0 |
| 3.71 | -21.0 |
| 3.91 | -20.3 |
| 4.11 | -18.9 |
| 4.41 | -16.0 |
| 4.71 | -13.1 |
| 5.21 | -8.8 |
| 5.71 | -5.7 |
| 6.71 | -2.3 |
| 7.71 | -1.0 |
| 9.71 | -0.3 |

### methyl formate (COC=O) and fluorobenzene (Fc1ccccc1), C···C

| distance (Å) | energy (kJ/mol) |
| --- | --- |
| 2.88 | -6.3 |
| 3.08 | -13.0 |
| 3.28 | -14.5 |
| 3.48 | -13.7 |
| 3.68 | -12.0 |
| 3.98 | -9.2 |
| 4.28 | -6.8 |
| 4.78 | -4.1 |
| 5.28 | -2.5 |
| 6.28 | -1.1 |
| 7.28 | -0.5 |
| 9.28 | -0.2 |

### CC(C)(C)CS and OC=O, S···H

| distance (Å) | energy (kJ/mol) |
| --- | --- |
| 1.89 | -14.8 |
| 2.09 | -29.7 |
| 2.29 | -33.1 |
| 2.49 | -31.1 |
| 2.69 | -27.2 |
| 2.99 | -20.8 |
| 3.29 | -15.5 |
| 3.79 | -9.3 |
| 4.29 | -5.8 |
| 5.29 | -2.5 |
| 6.29 | -1.2 |
| 8.29 | -0.4 |